# Deprotonation enthalpies, calculated (gas phase, 298.15 K, from a machine-learned potential, ±0.5 kcal/mol)

## SCC=CCCc1ccccc1

ion formed: atom | deprotonation enthalpy (kcal/mol)
[S-]CC=CCCc1ccccc1: S | 350.1

## SCC=CCS

[S-]CC=CCS: S | 344.9

## [N-]=[N+]=NC(=O)CC=CCC(F)(F)F

[N-]=[N+]=NC(=O)[CH-]C=CCC(F)(F)F: C | 337.0

## [N-]=[N+]=NC(=O)CC=CCCN

[N-]=[N+]=NC(=O)[CH-]C=CCCN: C | 341.8
[N-]=[N+]=NC(=O)CC=CCC[NH-]: N | 391.6